Calculated reaction enthalpies from bond strengths (isolated molecules, 298.15 K, bond dissociation enthalpies in kJ/mol, from a machine-learned potential, ±2 kJ/mol)

OCCNc1cccc(F)c1 + Cl (hydrogen chloride) -> Fc1cccc(Cl)c1 + NCCO (ethanolamine): ΔH 28 kJ/mol
  broken: C-N in OCCNc1cccc(F)c1 420, Cl-H in Cl (hydrogen chloride) 431
  formed: C-Cl in Fc1cccc(Cl)c1 403, N-H in NCCO (ethanolamine) 420

OCCNc1cccc(O)c1 + OO (hydrogen peroxide) -> OCO + OCNc1cccc(O)c1: ΔH -249 kJ/mol
  broken: C-C in OCCNc1cccc(O)c1 330, O-O in OO (hydrogen peroxide) 210
  formed: C-O in OCO 413, C-O in OCNc1cccc(O)c1 376

OCNc1cccc(Cc2ccccc2)c1 + Cl (hydrogen chloride) -> OCNc1cccc(CCl)c1 + c1ccccc1 (benzene): ΔH 39 kJ/mol
  broken: C-C in OCNc1cccc(Cc2ccccc2)c1 379, Cl-H in Cl (hydrogen chloride) 431
  formed: C-Cl in OCNc1cccc(CCl)c1 300, C-H in c1ccccc1 (benzene) 471